Conformers (calculated, isolated molecules, atoms numbered as in the SMILES, hydrogens last, machine-learned potential, ±0.1 kcal/mol)

CS[C@]1(C)CC[C@@H](O)OCN1[C@@H](Oc1n[nH]nc1F)[N+](=O)[O-]:

conformer: shape | energy above the lowest (kcal/mol)
1: C1-S2-C3-C4 -174°; C6-C7-O8-H34 169°; C10-N11-C12-O13 -52°; N11-C12-O13-C14 -172°; C12-O13-C14-N15 3° | 0.00
2: C1-S2-C3-C4 -57°; C6-C7-O8-H34 61°; C10-N11-C12-O13 -56°; N11-C12-O13-C14 -170°; C12-O13-C14-N15 -1° | 1.98
3: C1-S2-C3-C4 175°; C6-C7-O8-H34 -176°; C10-N11-C12-O13 -49°; N11-C12-O13-C14 -84°; C12-O13-C14-N15 -29° | 2.08
4: C1-S2-C3-C4 68°; C6-C7-O8-H34 72°; C10-N11-C12-O13 -59°; N11-C12-O13-C14 -171°; C12-O13-C14-N15 6° | 2.27
5: C1-S2-C3-C4 -61°; C6-C7-O8-H34 60°; C10-N11-C12-O13 -59°; N11-C12-O13-C14 -74°; C12-O13-C14-N15 -28° | 4.46

CS[C@]1(C)CCC[C@H]2[C@H](S)CCC[C@H]21:

1: C1-S2-C3-C4 -71°; C8-C9-S10-H29 -70°; S2 on C3 axial; C4 on C3 equatorial; C9 on C8 equatorial; C13 on C14 axial; C7 on C8 axial; S10 on C9 axial; C3 on C14 equatorial | 0.00
2: C1-S2-C3-C4 73°; C8-C9-S10-H29 -62°; S2 on C3 axial; C4 on C3 equatorial; C9 on C8 equatorial; C13 on C14 axial; C7 on C8 axial; S10 on C9 axial; C3 on C14 equatorial | 0.38
3: C1-S2-C3-C4 -74°; C8-C9-S10-H29 60° | 4.30
4: C1-S2-C3-C4 73°; C8-C9-S10-H29 -64° | 4.53
5: C1-S2-C3-C4 74°; C8-C9-S10-H29 169° | 4.79

CS[C@]1(C)CCC[C@H]2[C@@H](S)CCC[C@@H]21:

1: C1-S2-C3-C4 62°; C8-C9-S10-H29 -178° | 0.00
2: C1-S2-C3-C4 61°; C8-C9-S10-H29 -171° | 1.22
3: C1-S2-C3-C4 62°; C8-C9-S10-H29 70° | 1.23
4: C1-S2-C3-C4 -17°; C8-C9-S10-H29 -69° | 1.33
5: C1-S2-C3-C4 -39°; C8-C9-S10-H29 70° | 1.84

CS[C@]1(C)CCC[C@H]2[C@@H]1CCC[C@H]2S:

1: C1-S2-C3-C4 -67°; C12-C13-S14-H36 53°; S2 on C3 equatorial; C4 on C3 axial; C13 on C8 equatorial; C10 on C9 axial; C7 on C8 axial; C3 on C9 equatorial; S14 on C13 equatorial | 0.00
2: C1-S2-C3-C4 -66°; C12-C13-S14-H36 -177°; S2 on C3 equatorial; C4 on C3 axial; C13 on C8 equatorial; C10 on C9 axial; C7 on C8 axial; C3 on C9 equatorial; S14 on C13 equatorial | 0.45
3: C1-S2-C3-C4 51°; C12-C13-S14-H36 53°; S2 on C3 equatorial; C4 on C3 axial; C13 on C8 equatorial; C10 on C9 axial; C7 on C8 axial; C3 on C9 equatorial; S14 on C13 equatorial | 0.67
4: C1-S2-C3-C4 50°; C12-C13-S14-H36 -69°; S2 on C3 equatorial; C4 on C3 axial; C13 on C8 equatorial; C10 on C9 axial; C7 on C8 axial; C3 on C9 equatorial; S14 on C13 equatorial | 1.00
5: C1-S2-C3-C4 152°; C12-C13-S14-H36 53°; S2 on C3 equatorial; C4 on C3 axial; C13 on C8 equatorial; C10 on C9 axial; C7 on C8 axial; C3 on C9 equatorial; S14 on C13 equatorial | 1.32

CS[C@]1(C)CCC[C@H]2c3cnnc(F)c3CN[C@H]21:

1: C1-S2-C3-C4 -50°; S2 on C3 axial; C4 on C3 equatorial; C9 on C8 equatorial; N17 on C18 axial | 0.00
2: C1-S2-C3-C4 72°; S2 on C3 axial; C4 on C3 equatorial; C9 on C8 equatorial; N17 on C18 axial | 0.20
3: C1-S2-C3-C4 142°; S2 on C3 axial; C4 on C3 equatorial; C9 on C8 equatorial; N17 on C18 axial | 5.15
4: C1-S2-C3-C4 168° | 5.68
5: C1-S2-C3-C4 48° | 5.80

CS[C@]1(C)CCC[C@H]2c3cnnc(F)c3CN[C@@H]21:

1: C1-S2-C3-C4 -29°; S2 on C3 axial; C4 on C3 equatorial; C9 on C8 equatorial; N17 on C18 equatorial | 0.00
2: C1-S2-C3-C4 46°; S2 on C3 axial; C4 on C3 equatorial; C9 on C8 equatorial; N17 on C18 equatorial | 0.23
3: C1-S2-C3-C4 74°; S2 on C3 axial; C4 on C3 equatorial; C9 on C8 equatorial; N17 on C18 equatorial | 1.38
4: C1-S2-C3-C4 -52°; S2 on C3 axial; C4 on C3 equatorial; C9 on C8 equatorial; N17 on C18 equatorial | 1.41
5: C1-S2-C3-C4 144°; S2 on C3 axial; C4 on C3 equatorial; C9 on C8 equatorial; N17 on C18 equatorial | 3.41